## Computed geometry (gas phase, Å, at the energy minimum)

### CS[C@H]1C[C@](SC)(P(C)C)[C@H]2CO[C@@H]21, C10H19OPS2

33
CS[C@H]1C[C@](SC)(P(C)C)[C@H]2CO[C@@H]21 C10H19OPS2
H -2.354 0.791 1.390
C 0.894 -0.014 0.664
H 2.676 -0.011 2.075
H 0.448 0.647 1.413
C -2.071 -0.001 2.086
H 0.331 -3.775 0.718
H 1.521 4.346 -2.861
C 2.393 -0.053 1.027
H -3.250 -0.997 -0.357
H -3.690 -2.265 0.799
H 2.968 -0.803 0.483
C -0.245 -0.803 0.019
H -0.834 -0.020 -1.963
C 1.346 3.745 -1.972
C 0.120 1.602 -0.845
S 0.337 -2.140 -1.074
C -0.816 0.341 -0.932
H -1.836 0.612 -0.670
O 2.530 1.255 0.373
C 1.080 -3.292 0.098
H 0.962 4.384 -1.180
C -2.885 -1.876 0.176
H -0.218 2.274 -0.053
H 1.807 -2.787 0.730
H 1.593 -4.038 -0.505
H -1.335 0.384 2.790
H -2.954 -0.286 2.659
H -2.610 -2.642 -0.547
H 2.281 3.286 -1.657
H 1.740 0.300 -1.291
P -1.445 -1.518 1.254
S 0.140 2.480 -2.414
C 1.375 0.875 -0.434

Rotational constants (GHz): 0.689, 0.342, 0.307

### CS[C@H]1C[C@](SC)(P(C)C)[C@@H]2CO[C@H]12, C10H19OPS2

33
CS[C@H]1C[C@](SC)(P(C)C)[C@@H]2CO[C@H]12 C10H19OPS2
O -1.508 1.139 2.281
H -1.766 -0.820 2.997
C -0.669 -2.387 -2.294
H 0.565 1.495 2.441
C 1.350 4.094 0.962
H 0.440 -1.021 1.962
H -1.702 0.838 -0.643
H -1.229 -3.261 -2.626
H 0.406 -3.399 0.222
P -1.332 -1.904 -0.655
H -0.832 -1.594 -3.023
H 2.957 -0.585 -2.278
C -0.609 0.827 -0.630
H 0.390 -2.639 -2.245
C -0.175 1.141 1.724
C 1.952 -0.241 -2.041
H -0.274 1.036 -1.644
C -1.655 -0.279 2.057
C -0.677 -3.310 0.323
H -0.937 -3.195 1.375
S 1.616 -0.885 -0.391
H 1.264 -0.638 -2.782
H -1.146 -4.225 -0.038
C -0.136 1.877 0.390
H -2.497 -0.500 1.401
H 1.942 0.846 -2.057
H -0.832 2.716 0.423
H 1.209 3.880 2.020
C -0.161 -0.547 -0.100
S 1.495 2.572 0.011
H 2.281 4.641 0.836
C -0.252 -0.374 1.428
H 0.524 4.701 0.597

Rotational constants (GHz): 0.757, 0.401, 0.306

### CS[C@H]1C[C@@](SC)(P(C)C)[C@H]2CO[C@H]21, C10H19OPS2

33
CS[C@H]1C[C@@](SC)(P(C)C)[C@H]2CO[C@H]21 C10H19OPS2
H -0.503 1.362 -1.201
S 2.187 0.363 -0.331
H 2.407 0.301 2.511
H -1.562 0.297 -0.287
P 0.084 0.854 1.937
H -3.275 -1.757 -1.478
H 1.418 0.684 3.937
C -0.860 -2.084 1.013
H -3.386 0.020 -1.605
C -0.163 -1.987 -0.942
H 1.436 1.577 -2.292
C 2.019 1.802 -1.402
H -1.538 -1.385 1.503
C -3.235 -0.908 -2.151
O -1.348 -2.487 -0.284
C -0.421 -0.752 -1.793
C 0.735 2.553 1.718
H 0.358 -2.779 -1.477
H 0.645 3.071 2.673
H 1.347 -1.921 0.749
C -0.582 0.369 -0.765
C 0.487 0.057 0.295
H 1.258 -0.891 3.166
H 3.034 2.054 -1.704
H 0.138 3.097 0.987
S -1.683 -0.883 -3.072
C 0.415 -1.481 0.402
H 1.782 2.546 1.414
H 0.490 -0.575 -2.371
H 1.589 2.652 -0.879
H -0.690 -2.946 1.659
H -4.012 -0.993 -2.908
C 1.430 0.168 2.977

Rotational constants (GHz): 0.757, 0.365, 0.317

### NC(=O)CC(=S)CO, C4H7NO2S

15
NC(=O)CC(=S)CO C4H7NO2S
H 0.840 1.966 -0.923
C -0.321 0.217 -1.184
H 0.766 -2.690 0.534
H 1.803 -1.988 1.730
O -0.828 2.107 0.301
S 0.044 -0.392 -2.641
H -1.578 -0.216 0.478
H -0.706 2.239 -1.715
C 0.415 -0.715 0.983
H -0.292 1.734 1.016
C -0.722 -0.663 -0.028
C -0.223 1.705 -0.899
O 0.777 0.270 1.608
N 0.998 -1.922 1.133
H -0.975 -1.653 -0.395

Rotational constants (GHz): 2.097, 1.434, 0.939

### COC(=O)C[C@H](C)CC(C)C, C9H18O2

29
COC(=O)C[C@H](C)CC(C)C C9H18O2
O -2.946 -0.482 0.275
H 1.086 0.631 -1.496
C -2.521 0.645 0.291
H 2.576 -0.922 0.646
C 3.625 -0.113 -1.022
C -0.102 -0.090 0.142
C 0.026 -0.512 1.600
H 1.123 -2.476 -0.625
H 0.469 0.292 2.192
H 2.803 -2.690 -1.109
H -0.949 -0.755 2.021
H 0.658 -1.392 1.707
H -1.095 1.440 -1.021
H 4.452 -0.821 -0.963
C 1.970 -1.987 -1.105
H 3.928 0.805 -0.518
H -5.096 0.925 -0.110
H -5.156 2.368 0.941
C -1.101 1.052 0.001
C 1.239 0.343 -0.450
H -4.785 0.760 1.625
C -4.673 1.414 0.764
H -0.493 -0.933 -0.431
H 1.697 -1.786 -2.143
H 1.575 1.247 0.071
H 3.460 0.121 -2.075
C 2.360 -0.693 -0.401
O -3.292 1.717 0.544
H -0.838 1.891 0.648

Rotational constants (GHz): 2.941, 0.406, 0.392